Effects of one substituent, calculated (isolated molecules)

**Length of the C-N bond**

substituent: molecule; length of the C-N bond (Å)
- nitro: CC(C)c1cccc(S(=O)(=O)NC[N+](=O)[O-])c1; 1.414
- fluoro: CC(C)c1cccc(S(=O)(=O)NCF)c1; 1.416
- acetoxy: CC(=O)OCNS(=O)(=O)c1cccc(C(C)C)c1; 1.428
- carboxy: CC(C)c1cccc(S(=O)(=O)NCC(=O)O)c1; 1.447
- methoxy: COCNS(=O)(=O)c1cccc(C(C)C)c1; 1.451
- formyl: CC(C)c1cccc(S(=O)(=O)NCC=O)c1; 1.448
- methoxycarbonyl: COC(=O)CNS(=O)(=O)c1cccc(C(C)C)c1; 1.450
- aminomethyl: CC(C)c1cccc(S(=O)(=O)NCCN)c1; 1.458
- mercapto: CC(C)c1cccc(S(=O)(=O)NCS)c1; 1.456
- tert-butyl: CC(C)c1cccc(S(=O)(=O)NCC(C)(C)C)c1; 1.462
- carbamoyl: CC(C)c1cccc(S(=O)(=O)NCC(N)=O)c1; 1.451
- bromo: CC(C)c1cccc(S(=O)(=O)NCBr)c1; 1.418
- isopropyl: CC(C)CNS(=O)(=O)c1cccc(C(C)C)c1; 1.462
- acetamido: CC(=O)NCNS(=O)(=O)c1cccc(C(C)C)c1; 1.452
- ethynyl: C#CCNS(=O)(=O)c1cccc(C(C)C)c1; 1.460
- ethyl: CCCNS(=O)(=O)c1cccc(C(C)C)c1; 1.462
- vinyl: C=CCNS(=O)(=O)c1cccc(C(C)C)c1; 1.464
- dimethylamino: CC(C)c1cccc(S(=O)(=O)NCN(C)C)c1; 1.476
- hydroxy: CC(C)c1cccc(S(=O)(=O)NCO)c1; 1.454
- cyano: CC(C)c1cccc(S(=O)(=O)NCC#N)c1; 1.449

**Length of the C=O bond**

substituent: molecule; length of the C=O bond (Å)
- ethyl: CCNC(=O)N[N+](=O)[O-]; 1.212
- 4-aminophenyl: Nc1ccc(NC(=O)N[N+](=O)[O-])cc1; 1.210
- dimethylphosphino: CP(C)NC(=O)N[N+](=O)[O-]; 1.211
- acetyl: CC(=O)NC(=O)N[N+](=O)[O-]; 1.206
- propynyl: CC#CNC(=O)N[N+](=O)[O-]; 1.203
- acetoxy: CC(=O)ONC(=O)N[N+](=O)[O-]; 1.201
- H: NC(=O)N[N+](=O)[O-]; 1.208
- hydroxy: O=C(NO)N[N+](=O)[O-]; 1.217

- H: COC(=O)CC=C=O; 1.163
- tert-butyl: COC(=O)CC(=C=O)C(C)(C)C; 1.166
- dimethylphosphino: COC(=O)CC(=C=O)P(C)C; 1.165
- phenyl: COC(=O)CC(=C=O)c1ccccc1; 1.162
- cyclopropyl: COC(=O)CC(=C=O)C1CC1; 1.165
- fluoro: COC(=O)CC(F)=C=O; 1.165